Reaction enthalpies from bond strengths, calculated (isolated molecules, 298.15 K, bond dissociation enthalpies in kJ/mol, machine-learned potential, ±2 kJ/mol)

C#CCNS(=O)(=O)CN + C → CNS(=O)(=O)CN + C#CC; broken N-C in C#CCNS(=O)(=O)CN 312.3, C-H in C 438.0; formed N-C in CNS(=O)(=O)CN 363.4, C-H in C#CC 382.9; ΔH 750.3 - 746.3 = 4.0 kJ/mol

CS(=O)(=O)C1CCC1 + ClCl → Cl + CS(=O)(=O)C1CCC1Cl; broken H-C in CS(=O)(=O)C1CCC1 417.1, Cl-Cl in ClCl 242.0; formed H-Cl in Cl 431.1, C-Cl in CS(=O)(=O)C1CCC1Cl 360.0; ΔH 659.1 - 791.1 = -132.0 kJ/mol

C=CC=CC(=O)OC(F)(F)F + N → C=CC=C(N)C(=O)OC(F)(F)F + [H][H]; broken C-H in C=CC=CC(=O)OC(F)(F)F 478.0, N-H in N 448.6; formed C-N in C=CC=C(N)C(=O)OC(F)(F)F 444.9, H-H in [H][H] 435.4; ΔH 926.6 - 880.3 = 46.3 kJ/mol

CSc1cc(C(=O)O)no1 + S → CSc1cc(S)no1 + O=CO; broken C-C in CSc1cc(C(=O)O)no1 447.1, S-H in S 380.5; formed C-S in CSc1cc(S)no1 383.4, C-H in O=CO 411.6; ΔH 827.6 - 795.0 = 32.6 kJ/mol

CC(C)(C)CCCCC1CC1 + CCl → CC(C)(C)C + ClCCCCC1CC1; broken C-C in CC(C)(C)CCCCC1CC1 358.9, C-Cl in CCl 349.7; formed C-C in CC(C)(C)C 366.4, C-Cl in ClCCCCC1CC1 356.1; ΔH 708.6 - 722.5 = -13.9 kJ/mol

c1cc(C2CO2)ncn1 + ClCl → Clc1cc(C2CO2)ncn1 + Cl; broken C-H in c1cc(C2CO2)ncn1 448.0, Cl-Cl in ClCl 242.0; formed C-Cl in Clc1cc(C2CO2)ncn1 386.9, H-Cl in Cl 431.1; ΔH 690.0 - 818.0 = -128.0 kJ/mol